# Geometry, computed (isolated molecules, Å, at the energy minimum)

32
C12H15NO3S
H -1.549 -1.659 -2.468
H 4.094 1.853 -0.531
O -1.888 0.757 -3.792
H 2.085 3.047 0.289
C -1.589 -1.018 -0.453
O 0.249 -0.885 1.735
H -1.667 -2.033 -0.086
C -1.859 -1.409 2.566
H -1.078 0.564 2.382
H -1.507 0.884 0.174
O -1.477 1.751 -1.551
C -1.494 -0.826 -1.785
C 3.364 -0.078 0.078
H -1.302 -1.898 3.354
H 4.234 -0.613 -0.278
C 2.327 -0.781 0.671
C 1.202 -0.103 1.138
C 1.114 1.279 0.998
C 0.521 0.731 -2.837
H 1.053 0.632 -1.894
H 0.254 1.830 1.347
C -3.136 -1.702 2.341
C 3.287 1.306 -0.065
S -1.219 0.717 -2.526
N -1.623 -0.060 0.519
C 2.162 1.974 0.397
H 2.368 -1.855 0.787
H -3.646 -2.440 2.942
H 0.736 1.692 -3.301
C -1.085 -0.366 1.810
H -3.695 -1.211 1.557
H 0.762 -0.081 -3.518

Structure: C=C[C@H](N/C=C\S(C)(=O)=O)Oc1ccccc1

15
C5H7BrN2
H -0.826 1.750 -1.414
N 0.297 -1.177 1.972
H 1.360 1.487 0.474
Br 1.698 0.607 3.625
C -1.184 0.770 -1.725
C 0.928 0.551 0.778
H -0.516 -1.285 -1.752
C 0.952 -0.002 2.034
N -0.163 -1.438 0.731
H -2.104 0.561 -1.180
H 0.142 -1.830 2.717
H -1.418 0.817 -2.787
C 0.216 -0.393 0.000
H 0.760 -0.110 -2.028
C -0.141 -0.309 -1.446

Structure: CCc1cc(Br)[nH]n1

19
C9H6BrF3
C -1.372 2.054 0.749
C 0.662 -1.478 -0.493
Br -1.838 4.759 1.398
H -2.448 -0.205 -0.127
F 0.706 -3.368 -1.890
C 1.404 -0.392 -0.036
C -0.726 -1.414 -0.520
C -0.639 0.849 0.344
C -1.367 -0.257 -0.101
C -0.827 3.262 0.888
F 1.430 -3.614 0.120
H 0.212 3.492 0.712
H 2.482 -0.451 -0.007
H -1.299 -2.259 -0.872
C 1.353 -2.744 -0.899
F 2.604 -2.522 -1.314
C 0.757 0.760 0.381
H -2.436 1.939 0.916
H 1.343 1.589 0.750

Structure: FC(F)(F)c1ccc(/C=C/Br)cc1

15
C5H7ClO2
C 1.707 0.299 -0.915
O 0.708 -1.161 1.106
Cl 2.714 1.089 -2.167
H 1.779 -0.772 -1.067
C -0.403 -0.680 0.920
H -1.250 -1.785 2.535
C -0.678 0.296 -0.130
H -2.001 -0.194 2.260
H -1.683 0.679 -0.242
H -2.356 -1.520 1.165
O -0.079 1.656 -1.902
C -1.575 -1.075 1.782
C 0.267 0.756 -0.974
H 2.145 0.530 0.049
H 0.705 1.883 -2.421

Structure: CC(=O)/C=C(/O)CCl

15
C5H7ClO2
H 0.685 -2.905 1.661
H 0.143 3.050 -0.915
H -0.028 -2.967 0.035
H 1.620 -2.390 0.231
H 0.534 -0.469 -1.218
C 0.108 -1.016 0.869
O -0.342 -0.651 1.963
C 0.636 -2.410 0.697
H -0.787 0.883 1.623
H -1.429 2.438 -1.430
C -0.393 2.166 -1.248
Cl 0.311 1.644 -2.786
C 0.134 -0.130 -0.277
O -0.850 1.623 0.960
C -0.345 1.133 -0.165

Structure: CC(=O)/C=C(\O)CCl

20
C8H10ClN
H -0.727 -0.926 1.863
C -2.444 -0.670 -0.219
H -2.559 -1.749 -0.343
N -3.104 -0.304 1.031
C -0.975 -0.332 -0.177
C 3.228 0.564 -0.088
H -2.882 -0.200 -1.106
H -4.070 -0.599 1.017
C 1.027 0.460 -1.279
H 1.698 -0.423 1.914
C -0.334 0.175 -1.303
H -0.903 0.353 -2.207
H 3.776 -0.120 0.553
C 1.129 -0.259 1.008
H -3.102 0.702 1.142
H 3.664 0.560 -1.082
H 1.512 0.860 -2.161
Cl 3.525 2.209 0.580
C -0.229 -0.545 0.983
C 1.771 0.244 -0.123

Structure: NCc1ccc(CCl)cc1